## Reaction enthalpies from bond strengths (calculated, gas phase, 298.15 K, bond dissociation enthalpies in kcal/mol, machine-learned potential, ±0.6 kcal/mol)

C#Cc1nc(F)co1 + chloromethane (CCl) -> methane (C) + C#Cc1nc(F)c(Cl)o1
Broken: H-C in C#Cc1nc(F)co1 123.5, C-Cl in chloromethane (CCl) 83.6
Formed: H-C in methane (C) 104.7, C-Cl in C#Cc1nc(F)c(Cl)o1 101.9
ΔH = 207.1 - 206.6 = 0.5 kcal/mol

CC(=O)C(=C=O)Cc1ccncc1 + chlorine (ClCl) -> CC(=O)C(=C=O)C(Cl)c1ccncc1 + hydrogen chloride (Cl)
Broken: C-H in CC(=O)C(=C=O)Cc1ccncc1 83.6, Cl-Cl in chlorine (ClCl) 57.8
Formed: C-Cl in CC(=O)C(=C=O)C(Cl)c1ccncc1 65.2, H-Cl in hydrogen chloride (Cl) 103.0
ΔH = 141.4 - 168.2 = -26.8 kcal/mol